Bonds broken and formed (computed, gas phase, 298.15 K, bond dissociation enthalpies in kJ/mol, ±2 kJ/mol)

NCc1cncnc1 + ClCl (chlorine) -> NC(Cl)c1cncnc1 + Cl (hydrogen chloride): ΔH -139 kJ/mol
  broken: C-H in NCc1cncnc1 335, Cl-Cl in ClCl (chlorine) 242
  formed: C-Cl in NC(Cl)c1cncnc1 285, H-Cl in Cl (hydrogen chloride) 431